Calculated geometry (isolated molecules, Å, at the energy minimum)

40
C15H16F4N4O
C 0.46 2.76 -0.88
O 1.72 -3.02 0.22
C -0.96 2.79 -1.33
C 2.21 -3.54 1.42
F 3.29 -5.37 0.39
H 1.46 -4.22 1.83
H -0.98 4.89 -1.74
N 1.23 -0.81 -0.40
C 2.26 -1.77 -0.17
H -1.42 1.14 3.60
H -3.33 4.90 -2.54
H -1.38 -1.69 -1.07
N -3.62 2.88 -2.28
C -3.06 1.74 -1.87
N -1.21 0.38 -0.98
H 2.93 -1.40 0.61
H 0.54 2.73 0.21
H -2.36 1.40 1.27
F 4.45 -3.58 0.67
H 0.98 1.88 -1.26
N 0.94 -0.50 1.87
C 3.48 -4.34 1.21
H 2.82 -1.90 -1.10
F 3.93 -4.81 2.37
C -0.74 0.33 0.37
H 2.41 -2.75 2.15
C 0.25 0.03 2.85
C -1.76 1.63 -1.38
H -2.93 -0.88 -0.79
C -1.56 3.97 -1.75
H -3.69 0.86 -1.93
H -2.17 -0.82 -2.40
H 0.98 3.65 -1.22
C 0.47 -0.34 0.63
C -0.93 0.73 2.74
C -2.87 3.98 -2.21
C -1.97 -0.81 -1.33
H 0.78 -0.80 -1.30
F 0.77 -0.16 4.07
C -1.43 0.87 1.44
SMILES: Cc1ccncc1N(C)c1ccc(F)nc1NCOCC(F)(F)F